## Calculated tautomeric equilibria (gas phase, 298.15 K, ±0.6 kcal/mol)

| tautomer A | tautomer B | ΔH (A to B) (kcal/mol) | ΔG (A to B) (kcal/mol) |
| --- | --- | --- | --- |
| CCC1=CC=CNC1=CC#N | CCc1cccnc1CC#N | -9.3 | -9.6 |
| C=CC(OCC=CC=C(O)O)P(C)C | C=CC(OCC=CCC(=O)O)P(C)C | -20.5 | -20.2 |
| CC(C)c1ccc(Cl)c(C#N)c1C(F)=C(O)c1nsc(Cl)n1 | CC(C)c1ccc(Cl)c(C#N)c1C(F)C(=O)c1nsc(Cl)n1 | -4.2 | -3.8 |